A distorted molecule, calculated positions (Å) and forces (eV/Å, ±0.009). Atoms in the order of the SMILES, hydrogens last

**O=C(C[N+](=O)[O-])C(=O)C[N+](=O)[O-]**

Energy above the relaxed shape: 0.247 eV

Positions:
O1 1.595 0.100 0.624
C2 0.536 -0.379 0.344
C3 0.151 -1.778 0.857
N4 -0.979 -1.687 1.834
O5 -1.211 -0.527 2.325
O6 -1.610 -2.677 2.045
C7 -0.480 0.354 -0.439
O8 -1.583 -0.150 -0.692
C9 -0.118 1.762 -0.824
N10 1.019 1.705 -1.805
O11 1.607 2.749 -2.005
O12 1.207 0.638 -2.339
H13 0.960 -2.242 1.385
H14 -0.202 -2.416 0.016
H15 -0.959 2.226 -1.367
H16 0.178 2.391 -0.002

Forces:
O1 0.702 0.587 -0.084
C2 0.000 -1.737 1.331
C3 -0.750 0.146 -1.122
N4 -0.253 3.241 0.184
O5 0.664 -2.479 -0.940
O6 -0.443 -0.765 0.426
C7 -2.724 -0.225 -0.792
O8 2.113 0.854 0.427
C9 -0.598 0.203 -0.897
N10 -0.521 0.951 0.706
O11 0.179 -0.138 -0.149
O12 0.347 -0.698 -0.508
H13 0.499 -0.088 0.127
H14 0.213 0.368 0.736
H15 0.397 -0.268 0.273
H16 0.177 0.045 0.281